# Geometry (calculated, isolated molecules, Å, at the energy minimum)

## CC(C)(NC(=O)[C@H]1c2ncoc2OC[C@@H]1[Si](C)(C)C)[C@@H]1CCCS1, C17H28N2O3SSi

Rotational constants (GHz): 0.365, 0.136, 0.119

52
CC(C)(NC(=O)[C@H]1c2ncoc2OC[C@@H]1[Si](C)(C)C)[C@@H]1CCCS1
C -3.810 0.357 -0.097
C -2.696 0.651 -1.101
C -2.675 2.143 -1.431
N -1.400 0.229 -0.569
C -0.848 0.676 0.578
O -1.404 1.418 1.375
C 0.558 0.112 0.859
C 1.407 -0.041 -0.355
N 1.327 -0.978 -1.389
C 2.341 -0.710 -2.138
O 3.114 0.331 -1.710
C 2.488 0.731 -0.582
O 2.990 1.743 0.111
C 1.983 2.177 1.068
C 1.351 1.013 1.827
Si 2.560 0.038 2.913
C 3.608 -1.148 1.921
C 3.661 1.254 3.808
C 1.535 -0.924 4.144
C -2.953 -0.168 -2.379
C -3.060 -1.682 -2.161
C -2.661 -2.374 -3.456
C -1.361 -1.715 -3.888
S -1.632 0.066 -3.641
H -3.692 0.982 0.784
H -3.789 -0.686 0.215
H -4.778 0.566 -0.555
H -2.488 2.717 -0.526
H -1.892 2.364 -2.157
H -3.635 2.449 -1.849
H -0.774 -0.204 -1.235
H 0.389 -0.871 1.312
H 2.651 -1.192 -3.046
H 2.507 2.857 1.733
H 1.226 2.731 0.506
H 0.626 1.465 2.511
H 4.259 -0.618 1.225
H 4.240 -1.735 2.591
H 2.997 -1.846 1.346
H 4.318 1.779 3.112
H 3.078 1.998 4.352
H 4.294 0.737 4.531
H 0.927 -0.259 4.758
H 0.862 -1.625 3.648
H 2.177 -1.503 4.810
H -3.878 0.212 -2.813
H -4.068 -1.951 -1.847
H -2.373 -1.980 -1.366
H -2.536 -3.448 -3.320
H -3.424 -2.212 -4.220
H -1.123 -1.883 -4.936
H -0.525 -2.044 -3.270

## CC(C)(NC(=O)c1ccccc1)[C@H]1CCNO1, C13H18N2O2

Rotational constants (GHz): 0.800, 0.308, 0.247

35
CC(C)(NC(=O)c1ccccc1)[C@H]1CCNO1
C -0.672 -1.970 1.979
C -0.011 -0.613 1.751
C -0.481 0.386 2.807
N -0.277 -0.098 0.407
C -1.518 0.120 -0.091
O -2.546 -0.194 0.492
C -1.569 0.776 -1.443
C -2.815 1.219 -1.883
C -2.944 1.841 -3.118
C -1.828 2.017 -3.930
C -0.584 1.570 -3.501
C -0.452 0.952 -2.262
C 1.511 -0.783 1.854
C 2.129 -1.761 0.836
C 3.218 -0.921 0.182
N 2.613 0.411 0.248
O 2.190 0.465 1.642
H -1.751 -1.857 2.025
H -0.318 -2.390 2.922
H -0.436 -2.667 1.177
H -0.278 -0.001 3.807
H 0.040 1.334 2.687
H -1.552 0.545 2.705
H 0.501 0.374 -0.030
H -3.667 1.064 -1.238
H -3.914 2.186 -3.448
H -1.928 2.499 -4.893
H 0.285 1.698 -4.132
H 0.525 0.602 -1.955
H 1.742 -1.068 2.881
H 2.522 -2.656 1.311
H 1.388 -2.055 0.096
H 3.400 -1.187 -0.857
H 4.151 -0.971 0.749
H 3.328 1.132 0.225

## CC(C)(NCCO)C1OCCCO1, C9H19NO3

Rotational constants (GHz): 1.480, 0.430, 0.390

32
CC(C)(NCCO)C1OCCCO1
C 0.815 -1.847 0.050
C 0.365 -0.516 -0.550
C 1.159 -0.203 -1.811
N -1.075 -0.467 -0.841
C -1.613 -1.535 -1.677
C -3.021 -1.141 -2.079
O -3.020 0.102 -2.749
C 0.591 0.615 0.449
O 1.948 0.682 0.787
C 2.196 1.773 1.664
C 1.351 1.642 2.918
C -0.099 1.456 2.508
O -0.208 0.382 1.583
H 1.866 -1.801 0.328
H 0.687 -2.648 -0.677
H 0.233 -2.084 0.940
H 2.219 -0.136 -1.575
H 1.028 -0.986 -2.556
H 0.830 0.741 -2.244
H -1.562 -0.472 0.048
H -1.006 -1.619 -2.578
H -1.627 -2.514 -1.184
H -3.657 -1.097 -1.185
H -3.447 -1.879 -2.756
H -2.379 0.637 -2.265
H 0.282 1.572 -0.003
H 3.260 1.753 1.885
H 1.964 2.712 1.146
H 1.681 0.774 3.489
H 1.457 2.530 3.542
H -0.735 1.204 3.352
H -0.482 2.372 2.042

## CC(C)(NO)[C@]12CCCC[C@@H]1c1nncnc1CS2, C13H20N4OS

Rotational constants (GHz): 0.500, 0.344, 0.316

39
CC(C)(NO)[C@]12CCCC[C@@H]1c1nncnc1CS2
C 0.532 1.388 -2.398
C 0.350 1.036 -0.920
C -0.716 1.956 -0.324
N 1.598 1.325 -0.167
O 1.916 2.723 -0.296
C 0.068 -0.507 -0.743
C -0.895 -1.090 -1.800
C -2.368 -0.758 -1.582
C -2.818 -1.233 -0.205
C -1.942 -0.670 0.909
C -0.464 -0.964 0.648
C 0.459 -0.509 1.736
N 0.031 0.302 2.682
N 0.917 0.734 3.597
C 2.164 0.310 3.501
N 2.671 -0.539 2.586
C 1.797 -0.948 1.693
C 2.210 -1.905 0.627
S 1.664 -1.422 -1.050
H 1.221 0.700 -2.891
H 0.946 2.393 -2.461
H -0.416 1.379 -2.934
H -0.463 2.980 -0.589
H -1.704 1.745 -0.716
H -0.737 1.882 0.762
H 2.356 0.875 -0.670
H 1.881 3.026 0.614
H -0.571 -0.812 -2.801
H -0.791 -2.176 -1.739
H -2.558 0.308 -1.703
H -2.949 -1.263 -2.356
H -3.860 -0.963 -0.027
H -2.767 -2.326 -0.184
H -2.206 -1.130 1.862
H -2.116 0.393 1.034
H -0.381 -2.059 0.609
H 2.846 0.686 4.251
H 3.295 -1.977 0.600
H 1.800 -2.891 0.849

## CC(C)(NO)O[C@H]1CCCCO1, C8H17NO3

Rotational constants (GHz): 1.739, 0.618, 0.523

29
CC(C)(NO)O[C@H]1CCCCO1
C 1.326 -1.606 -2.469
C 0.203 -1.256 -1.513
C -0.568 -2.490 -1.073
N -0.779 -0.317 -2.044
O -0.122 0.795 -2.655
O 0.858 -0.650 -0.392
C 0.078 0.090 0.480
C 0.679 0.017 1.867
C -0.098 0.913 2.827
C -0.214 2.323 2.258
C -0.751 2.263 0.840
O 0.077 1.443 0.024
H 0.926 -2.125 -3.340
H 2.042 -2.255 -1.970
H 1.827 -0.700 -2.793
H -1.031 -2.979 -1.930
H -1.350 -2.230 -0.363
H 0.119 -3.192 -0.606
H -1.259 -0.762 -2.818
H -0.025 1.380 -1.889
H -0.963 -0.257 0.482
H 1.719 0.337 1.790
H 0.669 -1.021 2.199
H 0.381 0.927 3.805
H -1.102 0.502 2.971
H 0.767 2.800 2.238
H -0.873 2.939 2.872
H -1.774 1.867 0.834
H -0.761 3.244 0.370

## CC(C)(NO)c1nncs1, C5H9N3OS

Rotational constants (GHz): 1.884, 0.954, 0.832

19
CC(C)(NO)c1nncs1
C -0.177 1.800 0.371
C -0.347 0.287 0.435
C -1.827 -0.092 0.450
N 0.228 -0.321 1.642
O 1.564 0.169 1.821
C 0.314 -0.371 -0.748
N 0.435 0.180 -1.916
N 1.011 -0.653 -2.843
C 1.306 -1.809 -2.331
S 0.905 -1.993 -0.673
H -0.704 2.257 1.209
H 0.874 2.070 0.422
H -0.589 2.182 -0.560
H -2.308 0.278 -0.453
H -1.950 -1.172 0.501
H -2.320 0.360 1.312
H -0.273 0.060 2.439
H 2.085 -0.638 1.827
H 1.772 -2.593 -2.906